Computed forces (±0.2 kcal/mol/Å), one bond to hydrogen stretched or pressed. Atoms in the order of the SMILES, hydrogens last

molecule                 bond     relaxed length (Å)  length (Å)  force on H, away from its neighbour (kcal/mol/Å)  energy above the relaxed shape (kcal/mol)
C#CC/C=C\OCC(=C)NC(C)=O  N10–H23  1.009               1.110       -74.3                                             4.1